Computed heats of reaction (gas phase, 298.15 K, ±0.04 eV)

reaction: type, reaction enthalpy (eV), ΔG (eV)
C#Cc1cccc(NC(=O)CC(N)=O)c1 + ClCl ⇌ C#Cc1cccc(NC(=O)C(Cl)C(N)=O)c1 + Cl: chlorination of a saturated carbon, -1.062, -1.012
C#Cc1cccc(NC(=O)CC(N)=O)c1 + [H][H] ⇌ C=Cc1cccc(NC(=O)CC(N)=O)c1: hydrogenation of the C#C bond to C=C, -1.786, -1.406
C#Cc1cccc(NC(=O)CC)c1 + ClCl ⇌ C#Cc1cccc(NC(=O)C(C)Cl)c1 + Cl: chlorination of a saturated carbon, -1.295, -1.241
C#Cc1cccc(NC(=O)CC)c1 + O[N+](=O)[O-] ⇌ C#Cc1cc(NC(=O)CC)ccc1[N+](=O)[O-] + O: nitration of the aromatic ring with nitric acid, -1.126, -1.057